Proton affinities, calculated (isolated molecules, 298.15 K, from a machine-learned potential, ±0.6 kcal/mol)

**CC(=O)c1ccc2nc(S(C)(=O)=O)[nH]c2c1**

ion formed: atom; proton affinity (kcal/mol)
- CC(=O)c1ccc2[nH+]c(S(C)(=O)=O)[nH]c2c1: N; 216.3
- CC(=[OH+])c1ccc2nc(S(C)(=O)=O)[nH]c2c1: O; 206.1
- CC(=O)c1ccc2nc(S(C)(=O)=[OH+])[nH]c2c1: O; 192.8

**ClN1CCC(C2CC2)C1**

- Cl[NH+]1CCC(C2CC2)C1: N; 214.3